# Calculated conformers (isolated molecules, atoms numbered as in the SMILES, hydrogens last, ±0.1 kcal/mol)

## Cc1oncc1NC(=O)NC(=O)c1nsc(C(F)(F)F)c1C

conformer: shape | energy above the lowest (kcal/mol)
1: C5-C6-N7-C8 -5°; C6-N7-C8-O9 0°; N7-C8-N10-C11 0°; C8-N10-C11-O12 -1°; N10-C11-C13-N14 -2°; hydrogen bond N7-H···O12 1.86 Å | 0.00
2: C5-C6-N7-C8 130°; C6-N7-C8-O9 4°; N7-C8-N10-C11 3°; C8-N10-C11-O12 0°; N10-C11-C13-N14 1°; hydrogen bond N7-H···O12 1.88 Å | 0.49

## N[C@H](Cc1ccccc1)Cc1ccco1

1: H16-N1-C2-C3 -57°; N1-C2-C3-C4 66°; C2-C3-C4-C5 77°; N1-C2-C10-C11 -175°; C2-C10-C11-C12 -114° | 0.00
2: H16-N1-C2-C3 65°; N1-C2-C3-C4 -62°; C2-C3-C4-C5 87°; N1-C2-C10-C11 -61°; C2-C10-C11-C12 107° | 0.35
3: H16-N1-C2-C3 175°; N1-C2-C3-C4 61°; C2-C3-C4-C5 -97°; N1-C2-C10-C11 -69°; C2-C10-C11-C12 -102° | 0.35
4: H16-N1-C2-C3 -54°; N1-C2-C3-C4 61°; C2-C3-C4-C5 -99°; N1-C2-C10-C11 63°; C2-C10-C11-C12 -91° | 0.38
5: H16-N1-C2-C3 67°; N1-C2-C3-C4 -61°; C2-C3-C4-C5 -94°; N1-C2-C10-C11 -175°; C2-C10-C11-C12 -126° | 0.46